# Calculated electron affinities of radicals (gas phase, 298.15 K, machine-learned potential, ±0.5 kcal/mol)

radical	anion	electron affinity (kcal/mol)
O=C([CH]c1cccs1)SCC1CO1	O=C([CH-]c1cccs1)SCC1CO1	53.4
[CH2]C(=O)C=NCN(C)C	[CH2-]C(=O)C=NCN(C)C	51.3